Calculated tautomers (isolated molecules, 298.15 K, ±1.4 kJ/mol):

tautomer A: tautomer B, ΔH (A to B) (kJ/mol), ΔG (A to B) (kJ/mol), B at equilibrium (%)
C=CC(=C)C(=C)O: C=CC(=C)C(C)=O, -46, -48, >99
O=CC1C=NC=N1: O=Cc1c[nH]cn1, -96, -93, >99
O=Cc1cnc[nH]1: O=Cc1c[nH]cn1, 7, 7, 6
OC=C1C=NC=N1: O=Cc1c[nH]cn1, -61, -62, >99
CC1=COCC1=S: Cc1cocc1S, -11, -14, >99